Conformers of C=C[C@H](OC/C=C/CCO)c1ccc(C#N)cc1 (calculated, gas phase, atoms numbered as in the SMILES, hydrogens last, machine-learned potential, ±0.004 eV)

conformer	shape	ΔE (eV)
1	C1-C2-C3-O4 1°; C2-C3-O4-C5 174°; C3-O4-C5-C6 -65°; O4-C5-C6-C7 122°; C6-C7-C8-C9 -106°	0.000
2	C1-C2-C3-O4 -119°; C2-C3-O4-C5 67°; C3-O4-C5-C6 65°; O4-C5-C6-C7 -115°; C6-C7-C8-C9 -109°	0.007
3	C1-C2-C3-O4 0°; C2-C3-O4-C5 159°; C3-O4-C5-C6 95°; O4-C5-C6-C7 -129°; C6-C7-C8-C9 -101°	0.030
4	C1-C2-C3-O4 -127°; C2-C3-O4-C5 141°; C3-O4-C5-C6 60°; O4-C5-C6-C7 -121°; C6-C7-C8-C9 -128°	0.034
5	C1-C2-C3-O4 132°; C2-C3-O4-C5 164°; C3-O4-C5-C6 173°; O4-C5-C6-C7 120°; C6-C7-C8-C9 -106°	0.044